Electron affinities of radicals, computed (isolated molecules, 298.15 K, ±0.02 eV)

{"radical": "[NH]c1cccc(C=CCCl)c1", "anion": "[NH-]c1cccc(C=CCCl)c1", "electron_affinity_ev": 1.915}
{"radical": "COC(=O)[CH]C(=NC[N+](=O)[O-])OC", "anion": "COC(=O)[CH-]C(=NC[N+](=O)[O-])OC", "electron_affinity_ev": 3.098}
{"radical": "CSc1cccc(C(=O)[N]CCO)c1", "anion": "CSc1cccc(C(=O)[N-]CCO)c1", "electron_affinity_ev": 3.344}
{"radical": "CSc1cccc(C(=O)NCC[O])c1", "anion": "CSc1cccc(C(=O)NCC[O-])c1", "electron_affinity_ev": 2.756}
{"radical": "COC(=O)c1ccc(C[O])nn1", "anion": "COC(=O)c1ccc(C[O-])nn1", "electron_affinity_ev": 2.608}
{"radical": "COc1ccc(COP([O])(=O)OC)cc1", "anion": "COc1ccc(COP(=O)([O-])OC)cc1", "electron_affinity_ev": 4.334}
{"radical": "COC(=O)[CH]OC(=O)NCC(C)C", "anion": "COC(=O)[CH-]OC(=O)NCC(C)C", "electron_affinity_ev": 1.644}
{"radical": "COC(=O)COC(=O)[N]CC(C)C", "anion": "COC(=O)COC(=O)[N-]CC(C)C", "electron_affinity_ev": 2.879}
{"radical": "CC(C)(C)C(=O)[CH]C(=O)Br", "anion": "CC(C)(C)C(=O)[CH-]C(=O)Br", "electron_affinity_ev": 3.634}
{"radical": "[CH2]C(=O)N(C)CCCO", "anion": "[CH2-]C(=O)N(C)CCCO", "electron_affinity_ev": 1.995}
{"radical": "CC(=O)N(C)CCC[O]", "anion": "CC(=O)N(C)CCC[O-]", "electron_affinity_ev": 2.371}